Tautomers (computed, isolated molecules, 298.15 K, from a machine-learned potential, ±0.5 kcal/mol):

| tautomer A | tautomer B | ΔH (A to B) (kcal/mol) | ΔG (A to B) (kcal/mol) | B at equilibrium (%) |
| --- | --- | --- | --- | --- |
| COC(O)=CC(O)CBr | COC(=O)CC(O)CBr | -23.7 | -24.0 | >99 |
| COC(=O)CC(O)C=C(O)OC | COC(=O)CC(O)CC(=O)OC | -24.1 | -24.3 | >99 |
| COC(O)=CC(O)C=C(O)OC | COC(=O)CC(O)CC(=O)OC | -53.0 | -53.1 | >99 |
| COC(O)=CC(O)CC(C)(C)C | COC(=O)CC(O)CC(C)(C)C | -25.8 | -26.6 | >99 |
| COC(O)=CC(O)CCN | COC(=O)CC(O)CCN | -23.8 | -24.4 | >99 |
| COC(O)=CC(O)CCc1ccccc1 | COC(=O)CC(O)CCc1ccccc1 | -26.0 | -25.8 | >99 |
| COC(O)=CC(O)CCl | COC(=O)CC(O)CCl | -24.6 | -24.7 | >99 |